Geometry, calculated (gas phase, Å, at the energy minimum)

**O=C(O)c1c(OC/C=N\O)cccc1[N+](=O)[O-], C9H8N2O6**

Rotational constants (GHz): 0.974, 0.255, 0.209

25
O=C(O)c1c(OC/C=N\O)cccc1[N+](=O)[O-] C9H8N2O6
O 1.235 -0.689 -2.710
C 0.467 0.125 -2.281
O -0.693 0.456 -2.865
C 0.642 0.822 -0.963
C 0.097 0.201 0.168
O -0.581 -0.943 -0.082
C -1.110 -1.645 1.030
C -1.733 -2.889 0.490
N -2.312 -3.768 1.206
O -2.274 -3.384 2.556
C 0.272 0.754 1.433
C 1.003 1.930 1.576
C 1.560 2.559 0.477
C 1.363 1.991 -0.775
N 1.946 2.676 -1.938
O 1.634 2.267 -3.045
O 2.698 3.613 -1.723
H -0.734 -0.042 -3.692
H -1.858 -1.043 1.553
H -0.321 -1.899 1.742
H -1.699 -3.081 -0.573
H -2.724 -4.111 2.992
H -0.152 0.280 2.304
H 1.137 2.354 2.560
H 2.133 3.467 0.562

**Cn1cccn1, C4H6N2**

Rotational constants (GHz): 9.062, 3.750, 2.697

12
Cn1cccn1 C4H6N2
C -0.259 -1.407 -1.177
N -0.050 -0.261 -0.326
C -0.052 -0.219 1.024
C 0.198 1.088 1.384
C 0.337 1.763 0.160
N 0.186 0.940 -0.877
H -1.117 -1.238 -1.822
H 0.622 -1.581 -1.789
H -0.442 -2.274 -0.548
H -0.227 -1.104 1.609
H 0.267 1.488 2.379
H 0.539 2.805 -0.017

**C#CN(C(=O)C1CCCCCC1)c1cnsn1, C12H15N3OS**

Rotational constants (GHz): 1.128, 0.214, 0.190

32
C#CN(C(=O)C1CCCCCC1)c1cnsn1 C12H15N3OS
C -1.079 1.920 -2.171
C -1.548 1.409 -1.188
N -2.077 0.820 -0.085
C -1.251 0.111 0.817
O -1.722 -0.390 1.809
C 0.204 0.006 0.424
C 0.328 -1.060 -0.686
C 1.475 -0.832 -1.669
C 2.784 -0.333 -1.054
C 3.152 -0.960 0.292
C 2.537 -0.224 1.482
C 1.028 -0.357 1.659
C -3.466 0.970 0.117
C -4.279 0.332 1.106
N -5.549 0.677 1.016
S -5.688 1.719 -0.222
N -4.132 1.770 -0.688
H -0.673 2.383 -3.035
H 0.520 0.974 0.030
H -0.598 -1.118 -1.261
H 0.440 -2.026 -0.190
H 1.657 -1.774 -2.189
H 1.152 -0.118 -2.429
H 3.583 -0.510 -1.776
H 2.738 0.751 -0.923
H 4.237 -0.929 0.408
H 2.873 -2.017 0.310
H 3.009 -0.574 2.403
H 2.794 0.835 1.390
H 0.773 -1.378 1.947
H 0.719 0.276 2.493
H -3.940 -0.353 1.860

**C#CCNS(=O)(=O)c1cccc(Cl)c1, C9H8ClNO2S**

Rotational constants (GHz): 0.826, 0.404, 0.369

22
C#CCNS(=O)(=O)c1cccc(Cl)c1 C9H8ClNO2S
C 0.434 0.069 2.664
C 0.260 1.072 2.019
C 0.089 2.291 1.222
N 0.822 2.282 -0.041
S 0.133 1.626 -1.373
O 1.119 1.739 -2.395
O -1.164 2.204 -1.484
C -0.091 -0.090 -1.023
C 0.985 -0.960 -1.169
C 0.825 -2.292 -0.813
C -0.393 -2.749 -0.320
C -1.454 -1.861 -0.198
Cl -2.970 -2.429 0.408
C -1.322 -0.525 -0.548
H 0.572 -0.818 3.231
H -0.962 2.452 0.986
H 0.423 3.153 1.798
H 1.800 2.038 0.029
H 1.921 -0.596 -1.568
H 1.649 -2.983 -0.924
H -0.527 -3.783 -0.041
H -2.151 0.161 -0.460

**Nc1nc(CCO)c(OC(F)(F)F)c2[nH]cnc12, C9H9F3N4O2**

Rotational constants (GHz): 0.487, 0.405, 0.238

27
Nc1nc(CCO)c(OC(F)(F)F)c2[nH]cnc12 C9H9F3N4O2
N -0.239 3.281 -0.566
C -0.124 1.979 -0.185
N -0.082 1.033 -1.113
C -0.024 -0.282 -0.771
C -0.013 -1.259 -1.914
C -1.104 -0.968 -2.942
O -0.860 0.210 -3.680
C 0.005 -0.695 0.545
O -0.027 -2.051 0.895
C 1.162 -2.607 1.197
F 0.961 -3.889 1.429
F 1.704 -2.064 2.299
F 2.057 -2.481 0.224
C -0.034 0.296 1.531
N -0.026 0.290 2.898
C -0.071 1.604 3.298
N -0.114 2.445 2.301
C -0.094 1.637 1.179
H -0.039 3.976 0.129
H -0.004 3.496 -1.518
H 0.956 -1.210 -2.415
H -0.140 -2.270 -1.531
H -1.145 -1.785 -3.661
H -2.075 -0.920 -2.435
H -0.622 0.877 -3.022
H 0.059 -0.517 3.489
H -0.067 1.873 4.340

**CS[C@]1(C)CO[C@H]2CCN(C)[C@H]3CSCC[C@@]231, C13H23NOS2**

Rotational constants (GHz): 0.547, 0.361, 0.312

40
CS[C@]1(C)CO[C@H]2CCN(C)[C@H]3CSCC[C@@]231 C13H23NOS2
C -2.353 -2.818 1.761
S -1.829 -1.675 0.471
C -0.322 -0.918 1.212
C 0.651 -2.027 1.590
C -0.673 -0.088 2.487
O -0.676 1.293 2.144
C -0.789 1.320 0.736
C -0.558 2.661 0.105
C -0.705 2.439 -1.396
N 0.195 1.398 -1.887
C 0.124 1.340 -3.336
C -0.063 0.087 -1.272
C 0.807 -1.013 -1.871
S 2.568 -0.628 -1.824
C 2.708 -0.320 -0.048
C 1.632 0.605 0.524
C 0.164 0.222 0.246
H -3.342 -3.159 1.463
H -2.435 -2.325 2.727
H -1.694 -3.679 1.836
H 0.929 -2.643 0.737
H 0.191 -2.677 2.335
H 1.550 -1.615 2.046
H -1.650 -0.375 2.883
H 0.077 -0.237 3.265
H -1.804 1.004 0.456
H -1.309 3.373 0.449
H 0.424 3.062 0.346
H -0.469 3.355 -1.935
H -1.758 2.190 -1.622
H 0.220 2.349 -3.732
H 0.945 0.751 -3.735
H -0.829 0.921 -3.697
H -1.113 -0.203 -1.450
H 0.606 -1.941 -1.337
H 0.562 -1.190 -2.916
H 2.749 -1.277 0.460
H 3.681 0.154 0.080
H 1.804 1.590 0.097
H 1.783 0.691 1.602